Relaxed molecules, calculated positions (bohr). Atoms in the order of the SMILES, hydrogens last

# CC#C[C@H]1O[C@@H]1C(N)=O

Bonds of each atom but hydrogen, with their lengths:
C1: C2 2.755, H10 2.058, H11 2.057, H12 2.056
C2: C1 2.755, C3 2.278
C3: C2 2.278, C4 2.719
C4: C3 2.719, O5 2.715, C6 2.783, H13 2.048
O5: C4 2.715, C6 2.694
C6: C4 2.783, O5 2.694, C7 2.837, H14 2.043
C7: C6 2.837, N8 2.559, O9 2.295
N8: C7 2.559, H15 1.896, H16 1.898
O9: C7 2.295

Double bond: C7=O9
Triple bond: C2#C3

C1: at (-7.176, 0.151, -0.094)
C2: at (-4.450, -0.249, -0.126)
C3: at (-2.194, -0.563, -0.160)
C4: at (0.496, -0.962, -0.147)
O5: at (1.847, -0.382, -2.429)
C6: at (2.264, 1.183, -0.276)
C7: at (4.798, 0.994, 0.986)
N8: at (6.259, -0.921, 0.121)
O9: at (5.375, 2.424, 2.686)
H10: at (-7.969, -0.453, 1.706)
H11: at (-8.084, -0.927, -1.592)
H12: at (-7.621, 2.140, -0.362)
H13: at (1.154, -2.664, 0.782)
H14: at (1.494, 3.073, -0.379)
H15: at (8.026, -1.067, 0.793)
H16: at (5.782, -1.780, -1.503)

# C#Cc1ccc(C(=O)OC)cc1

Bonds of each atom but hydrogen, with their lengths:
C1: C2 2.281, H13 2.006
C2: C1 2.281, C3 2.702
C3: C2 2.702, C4 2.644, C12 2.644
C4: C3 2.644, C5 2.620, H14 2.041
C5: C4 2.620, C6 2.636, H15 2.039
C6: C5 2.636, C7 2.809, C11 2.634
C7: C6 2.809, O8 2.279, O9 2.535
O8: C7 2.279
O9: C7 2.535, C10 2.705
C10: O9 2.705, H16 2.048, H17 2.053, H18 2.053
C11: C6 2.634, C12 2.617, H19 2.042
C12: C3 2.644, C11 2.617, H20 2.042

Double bond: C7=O8
Triple bond: C1#C2
Aromatic bonds: C3:C4, C3:C12, C4:C5, C5:C6, C6:C11, C11:C12

C1: at (6.810, -2.417, 5.964)
C2: at (5.163, -1.721, 4.548)
C3: at (3.216, -0.901, 2.864)
C4: at (1.841, -2.670, 1.460)
C5: at (-0.040, -1.877, -0.182)
C6: at (-0.565, 0.693, -0.440)
C7: at (-2.556, 1.642, -2.179)
O8: at (-3.073, 3.844, -2.459)
O9: at (-3.727, -0.232, -3.422)
C10: at (-5.659, 0.601, -5.122)
C11: at (0.796, 2.461, 0.959)
C12: at (2.675, 1.674, 2.602)
H13: at (8.262, -3.029, 7.205)
H14: at (2.261, -4.656, 1.671)
H15: at (-1.101, -3.238, -1.268)
H16: at (-6.413, -1.104, -5.971)
H17: at (-7.123, 1.611, -4.096)
H18: at (-4.864, 1.838, -6.554)
H19: at (0.357, 4.443, 0.734)
H20: at (3.738, 3.037, 3.690)

# NCO[SiH2]c1ccncc1

Bonds of each atom but hydrogen, with their lengths:
N1: C2 2.687, H11 1.909, H12 1.907
C2: N1 2.687, O3 2.713, H13 2.061, H14 2.061
O3: C2 2.713, Si4 3.090
Si4: O3 3.090, C5 3.528, H15 2.779, H16 2.796
C5: Si4 3.528, C6 2.637, C10 2.643
C6: C5 2.637, C7 2.630, H17 2.046
C7: C6 2.630, N8 2.521, H18 2.045
N8: C7 2.521, C9 2.527
C9: N8 2.527, C10 2.626, H19 2.044
C10: C5 2.643, C9 2.626, H20 2.046

Aromatic bonds: C5:C6, C5:C10, C6:C7, C7:N8, N8:C9, C9:C10

N1: at (-2.998, 1.178, 6.162)
C2: at (-1.408, -0.042, 4.372)
O3: at (0.635, 1.544, 3.553)
Si4: at (2.751, 0.581, 1.517)
C5: at (1.277, -0.111, -1.613)
C6: at (1.671, -2.394, -2.872)
C7: at (0.538, -2.803, -5.210)
N8: at (-0.949, -1.121, -6.356)
C9: at (-1.335, 1.067, -5.153)
C10: at (-0.279, 1.651, -2.821)
H11: at (-2.005, 1.696, 7.708)
H12: at (-3.783, 2.747, 5.414)
H13: at (-0.618, -1.742, 5.229)
H14: at (-2.536, -0.577, 2.732)
H15: at (4.597, 2.648, 1.307)
H16: at (3.986, -1.780, 2.365)
H17: at (2.846, -3.856, -2.055)
H18: at (0.833, -4.564, -6.207)
H19: at (-2.542, 2.412, -6.108)
H20: at (-0.678, 3.467, -1.967)

# C#C[C@H](C=C)OC(=O)CCC#N

Bonds of each atom but hydrogen, with their lengths:
C1: C2 2.275, H13 2.006
C2: C1 2.275, C3 2.763
C3: C2 2.763, C4 2.833, O6 2.739, H14 2.061
C4: C3 2.833, C5 2.511, H15 2.046
C5: C4 2.511, H16 2.041, H17 2.041
O6: C3 2.739, C7 2.541
C7: O6 2.541, O8 2.274, C9 2.843
O8: C7 2.274
C9: C7 2.843, C10 2.881, H18 2.058, H19 2.060
C10: C9 2.881, C11 2.762, H20 2.056, H21 2.056
C11: C10 2.762, N12 2.184
N12: C11 2.184

Double bonds: C4=C5, C7=O8
Triple bonds: C1#C2, C11#N12

C1: at (0.411, -5.764, -2.441)
C2: at (1.400, -3.847, -1.718)
C3: at (2.598, -1.517, -0.842)
C4: at (4.893, -1.915, 0.771)
C5: at (5.910, -4.151, 1.290)
O6: at (0.832, -0.086, 0.686)
C7: at (-0.846, 1.314, -0.611)
O8: at (-0.886, 1.500, -2.877)
C9: at (-2.654, 2.606, 1.163)
C10: at (-4.497, 4.271, -0.296)
C11: at (-6.266, 5.531, 1.410)
N12: at (-7.644, 6.511, 2.793)
H13: at (-0.470, -7.444, -3.093)
H14: at (3.072, -0.362, -2.482)
H15: at (5.720, -0.189, 1.493)
H16: at (5.092, -5.880, 0.577)
H17: at (7.595, -4.287, 2.433)
H18: at (-1.573, 3.704, 2.527)
H19: at (-3.651, 1.158, 2.237)
H20: at (-5.559, 3.145, -1.649)
H21: at (-3.479, 5.696, -1.374)

# O=N[C@H](CF)Cc1ccc(Cl)cc1

Bonds of each atom but hydrogen, with their lengths:
O1: N2 2.274
N2: O1 2.274, C3 2.843
C3: N2 2.843, C4 2.849, C6 2.889, H14 2.070
C4: C3 2.849, F5 2.622, H15 2.055, H16 2.057
F5: C4 2.622
C6: C3 2.889, C7 2.842, H17 2.059, H18 2.059
C7: C6 2.842, C8 2.633, C13 2.636
C8: C7 2.633, C9 2.627, H19 2.045
C9: C8 2.627, C10 2.622, H20 2.042
C10: C9 2.622, Cl11 3.272, C12 2.625
Cl11: C10 3.272
C12: C10 2.625, C13 2.625, H21 2.041
C13: C7 2.636, C12 2.625, H22 2.047

Double bond: O1=N2
Aromatic bonds: C7:C8, C7:C13, C8:C9, C9:C10, C10:C12, C12:C13

O1: at (-5.420, 1.954, 5.496)
N2: at (-3.765, 2.967, 4.310)
C3: at (-2.771, 1.444, 2.125)
C4: at (-3.839, -1.191, 1.941)
F5: at (-2.764, -2.717, 3.782)
C6: at (0.110, 1.544, 2.311)
C7: at (1.364, 0.506, -0.019)
C8: at (2.197, -1.990, -0.111)
C9: at (3.301, -2.968, -2.285)
C10: at (3.570, -1.426, -4.388)
Cl11: at (4.942, -2.629, -7.104)
C12: at (2.755, 1.069, -4.349)
C13: at (1.655, 2.014, -2.161)
H14: at (-3.376, 2.528, 0.469)
H15: at (-5.873, -1.190, 2.234)
H16: at (-3.386, -2.004, 0.107)
H17: at (0.698, 0.474, 3.969)
H18: at (0.659, 3.506, 2.608)
H19: at (1.973, -3.187, 1.532)
H20: at (3.949, -4.903, -2.353)
H21: at (2.988, 2.243, -6.002)
H22: at (1.031, 3.963, -2.117)

# NC/C=N/OC(=O)CCCl

Bonds of each atom but hydrogen, with their lengths:
N1: C2 2.736, H11 1.913, H12 1.913
C2: N1 2.736, C3 2.836, H13 2.065, H14 2.064
C3: C2 2.836, N4 2.402, H15 2.055
N4: C3 2.402, O5 2.685
O5: N4 2.685, C6 2.577
C6: O5 2.577, O7 2.257, C8 2.849
O7: C6 2.257
C8: C6 2.849, C9 2.858, H16 2.060, H17 2.060
C9: C8 2.858, Cl10 3.371, H18 2.048, H19 2.049
Cl10: C9 3.371

Double bonds: C3=N4, C6=O7

N1: at (-1.069, -5.734, 4.324)
C2: at (-1.844, -3.312, 5.334)
C3: at (-1.449, -1.044, 3.677)
N4: at (-0.469, -1.332, 1.503)
O5: at (-0.290, 1.067, 0.311)
C6: at (0.759, 0.922, -2.038)
O7: at (1.466, -0.971, -3.044)
C8: at (0.884, 3.542, -3.149)
C9: at (2.004, 3.459, -5.777)
Cl10: at (2.151, 6.573, -7.060)
H11: at (-1.997, -6.073, 2.686)
H12: at (0.782, -5.668, 3.845)
H13: at (-0.853, -2.972, 7.113)
H14: at (-3.848, -3.394, 5.822)
H15: at (-2.004, 0.814, 4.357)
H16: at (-1.013, 4.345, -3.187)
H17: at (2.010, 4.741, -1.909)
H18: at (3.912, 2.714, -5.760)
H19: at (0.863, 2.327, -7.048)

# COC(=O)C(=O)C(F)(F)F

Bonds of each atom but hydrogen, with their lengths:
C1: O2 2.716, H11 2.046, H12 2.054, H13 2.052
O2: C1 2.716, C3 2.498
C3: O2 2.498, O4 2.270, C5 2.893
O4: C3 2.270
C5: C3 2.893, O6 2.260, C7 2.922
O6: C5 2.260
C7: C5 2.922, F8 2.499, F9 2.514, F10 2.512
F8: C7 2.499
F9: C7 2.514
F10: C7 2.512

Double bonds: C3=O4, C5=O6

C1: at (-0.156, 4.567, -1.469)
O2: at (-0.390, 2.676, 0.466)
C3: at (0.071, 0.351, -0.323)
O4: at (0.647, -0.274, -2.428)
C5: at (-0.208, -1.550, 1.840)
O6: at (-0.669, -0.967, 3.974)
C7: at (0.171, -4.348, 1.088)
F8: at (-0.180, -5.823, 3.075)
F9: at (-1.475, -5.009, -0.694)
F10: at (2.501, -4.718, 0.224)
H11: at (-0.582, 6.344, -0.548)
H12: at (1.755, 4.568, -2.221)
H13: at (-1.486, 4.185, -2.984)

# C[S@](=O)N[C@H](C(=O)O)[Si](C)(C)C

Bonds of each atom but hydrogen, with their lengths:
C1: S2 3.385, H13 2.054, H14 2.058, H15 2.053
S2: C1 3.385, O3 2.780, N4 3.197
O3: S2 2.780
N4: S2 3.197, C5 2.780, H16 1.928
C5: N4 2.780, C6 2.830, Si9 3.621, H17 2.063
C6: C5 2.830, O7 2.279, O8 2.542
O7: C6 2.279
O8: C6 2.542, H18 1.826
Si9: C5 3.621, C10 3.517, C11 3.517, C12 3.522
C10: Si9 3.517, H19 2.062, H20 2.061, H21 2.059
C11: Si9 3.517, H22 2.060, H23 2.062, H24 2.062
C12: Si9 3.522, H25 2.063, H26 2.060, H27 2.059

Double bonds: S2=O3, C6=O7

C1: at (5.082, -5.150, -1.176)
S2: at (2.930, -4.361, 1.315)
O3: at (1.187, -6.515, 1.542)
N4: at (1.615, -1.931, -0.293)
C5: at (-0.581, -0.872, 1.043)
C6: at (-2.962, -2.225, 0.329)
O7: at (-3.324, -3.188, -1.705)
O8: at (-4.733, -2.112, 2.149)
Si9: at (-0.758, 2.647, 0.210)
C10: at (2.024, 4.161, 1.739)
C11: at (-0.599, 2.892, -3.295)
C12: at (-3.775, 3.998, 1.425)
H13: at (6.144, -6.787, -0.534)
H14: at (3.982, -5.648, -2.843)
H15: at (6.335, -3.566, -1.544)
H16: at (1.032, -2.524, -2.032)
H17: at (-0.291, -1.020, 3.080)
H18: at (-6.209, -2.959, 1.486)
H19: at (2.164, 6.146, 1.199)
H20: at (1.888, 4.074, 3.794)
H21: at (3.764, 3.219, 1.168)
H22: at (1.209, 2.207, -4.005)
H23: at (-2.096, 1.788, -4.184)
H24: at (-0.814, 4.853, -3.896)
H25: at (-3.819, 6.034, 1.097)
H26: at (-3.990, 3.674, 3.448)
H27: at (-5.406, 3.171, 0.479)